Enthalpies of isomers, calculated (isolated molecules, 298.15 K, ±0.01 eV)

**C10H9NO**

isomer	enthalpy above the lowest of these (eV)
N#Cc1ccc([C@H]2C[C@@H]2O)cc1	0.000
N#Cc1ccc([C@H]2C[C@H]2O)cc1	0.026

**C10H15NO3**

isomer	enthalpy above the lowest of these (eV)
CC(=O)N[C@H]1C[C@H](C(C)=O)CCC1=O	0.000
CC(=O)N[C@H]1C[C@@H](C(C)=O)CCC1=O	0.068

**C10H12ClNS**

isomer	enthalpy above the lowest of these (eV)
CN(/C=C/c1ccc(Cl)cc1)CS	0.000
CN(/C=C\c1ccc(Cl)cc1)CS	0.170

**C10H14F4N4O**

isomer	enthalpy above the lowest of these (eV)
OC[C@H](c1cnn[nH]1)[C@]1(C(F)F)C[C@H](C(F)F)CN1	0.000
OC[C@H](c1cnn[nH]1)[C@@]1(C(F)F)C[C@H](C(F)F)CN1	0.060
OC[C@H](c1cnn[nH]1)[C@]1(C(F)F)C[C@@H](C(F)F)CN1	0.071
OC[C@H](c1cnn[nH]1)[C@@]1(C(F)F)C[C@@H](C(F)F)CN1	0.123